Computed enthalpies of isomers (gas phase, 298.15 K):

C2H4BNO4 (±0.016 eV)

| isomer | ΔH relative to the lowest isomer listed (eV) |
| --- | --- |
| O=[N+]([O-])/C=C\B(O)O | 3.446 |
| O=C(O)CB[N+](=O)[O-] | 5.672 |
| O=C(O)BC[N+](=O)[O-] | 6.256 |
| NC(=O)C(=O)B(O)O | 0.000 |

C12H15NO2 (±0.011 eV)

| isomer | ΔH relative to the lowest isomer listed (eV) |
| --- | --- |
| C/N=C(\C[C@@H]1CO1)c1ccc(OC)cc1 | 0.000 |
| C/N=C(/C[C@@H]1CO1)c1ccc(OC)cc1 | 0.004 |

C14H9FN4O2S (±0.04 eV)

| isomer | ΔH relative to the lowest isomer listed (eV) |
| --- | --- |
| C#CCOc1c(CC(=O)n2cncn2)ccc2sc(F)nc12 | 0.117 |
| O=COCCc1c(C#Cc2nnsn2)[nH]c2ccc(F)cc12 | 0.000 |

C16H18N2O (±0.013 eV)

| isomer | ΔH relative to the lowest isomer listed (eV) |
| --- | --- |
| C[C@@H](/N=C/c1cccc(CN)c1)Oc1ccccc1 | 0.000 |
| C[C@@H](/N=C\c1cccc(CN)c1)Oc1ccccc1 | 0.261 |

C14H22F3NO3S (±0.014 eV)

| isomer | ΔH relative to the lowest isomer listed (eV) |
| --- | --- |
| C[C@@H]([C@H]1[C@@H](C(=O)O)CNC[C@H]1OC(F)(F)F)[C@@H]1CCCCS1 | 0.245 |
| C[C@@H]([C@@H]1[C@@H](OC(F)(F)F)CNC[C@@H]1C(=O)O)[C@H]1CCCCS1 | 0.000 |

C7H9NO2S (±0.009 eV)

| isomer | ΔH relative to the lowest isomer listed (eV) |
| --- | --- |
| CS(=O)(=O)/C=C\C=C/CC#N | 0.231 |
| CS(=O)(=O)/C=C/C=C/CC#N | 0.000 |
| CS(=O)(=O)/C=C\C=C\CC#N | 0.123 |
| CS(=O)(=O)/C=C/C=C\CC#N | 0.102 |